Distorted molecules: computed forces (hartree/bohr, ±0.00018) and positions (bohr); atoms in the order of the SMILES, hydrogens last

# Cc1ccc(CC(=O)/C=C\CCO)cc1

Energy above the relaxed shape: 0.2669 hartree

atom,Fx (hartree/bohr),Fy (hartree/bohr),Fz (hartree/bohr),x (bohr),y (bohr),z (bohr)
C1,0.0343,0.0202,-0.1014,-5.008,-6.132,5.511
C2,-0.0910,-0.1968,-0.0617,-2.712,-4.220,4.469
C3,0.0121,0.1463,0.1768,-2.612,-1.986,5.121
C4,-0.0031,0.1395,0.0392,-0.368,-0.644,4.826
C5,-0.0182,-0.1459,-0.0787,1.113,-0.808,2.852
C6,0.0287,0.0622,-0.0026,3.128,0.567,1.811
C7,0.0758,0.0001,0.0222,2.450,1.326,-1.001
O8,-0.0071,-0.0171,0.0085,3.905,0.828,-2.745
C9,-0.1425,0.0754,0.0292,0.559,3.103,-1.235
C10,0.0617,-0.0675,-0.0358,0.123,5.047,-2.914
C11,0.0358,-0.0527,0.1182,1.874,5.231,-5.366
C12,-0.0078,0.0656,-0.0753,0.941,3.666,-7.367
O13,-0.0005,-0.0602,0.0532,1.028,1.164,-7.272
C14,-0.1313,0.0562,0.1816,0.626,-3.301,1.354
C15,0.0728,-0.0028,-0.0803,-1.341,-4.922,2.399
H16,-0.0040,-0.0062,0.0592,-4.264,-6.746,7.181
H17,0.0108,-0.0133,0.0230,-6.777,-5.065,5.128
H18,-0.0018,0.0310,0.0109,-5.001,-7.946,4.312
H19,0.0010,0.0133,-0.0428,-3.450,-1.754,7.165
H20,-0.0234,-0.0658,-0.0162,0.092,1.525,5.848
H21,-0.0020,0.0179,0.0086,4.815,-0.660,1.621
H22,0.0162,-0.0356,-0.0399,3.202,2.409,3.179
H23,0.0499,-0.0076,-0.0331,-1.156,3.085,0.326
H24,-0.0125,0.0086,0.0179,-1.580,6.073,-3.214
H25,0.0058,0.0662,-0.0332,1.818,7.116,-5.574
H26,-0.0363,0.0179,-0.0045,3.922,4.565,-4.866
H27,-0.0269,-0.0157,0.0002,-0.711,4.614,-8.091
H28,0.0234,0.0249,-0.0318,2.195,4.022,-8.861
H29,-0.0094,-0.0241,-0.0093,2.269,1.006,-5.894
H30,0.0872,-0.0441,-0.1171,1.660,-3.888,0.044
H31,0.0024,0.0100,0.0151,-1.686,-6.684,1.315

Bond to hydrogen, length, relaxed length, force on H away from its neighbour:
C1–H16 1.929 2.058 0.0517
C1–H17 2.101 2.059 -0.0200
C1–H18 2.174 2.056 -0.0319
C3–H19 2.221 2.047 -0.0384
C4–H20 2.441 2.044 -0.0696
C6–H21 2.095 2.057 -0.0129
C6–H22 2.296 2.060 -0.0518
C9–H23 2.319 2.047 -0.0591
C10–H24 2.011 2.049 0.0123
C11–H25 1.897 2.064 0.0692
C11–H26 2.211 2.057 -0.0400
C12–H27 2.038 2.060 0.0144
C12–H28 1.983 2.068 0.0432
O13–H29 1.861 1.824 -0.0111
C14–H30 1.769 2.045 0.1523
C15–H31 2.097 2.046 -0.0166

# O=C(F)C[SiH3]

Energy above the relaxed shape: 0.0217 hartree

atom,Fx (hartree/bohr),Fy (hartree/bohr),Fz (hartree/bohr),x (bohr),y (bohr),z (bohr)
O1,0.0264,0.0841,-0.1670,2.296,2.996,-2.578
C2,-0.0515,-0.0946,0.1862,1.989,2.068,-0.751
F3,0.0059,-0.0003,0.0004,3.969,1.419,0.801
C4,0.0058,0.0051,-0.0313,-0.468,1.188,0.593
Si5,0.0121,0.0044,-0.0232,-1.164,-2.299,0.065
H6,0.0039,0.0059,0.0065,-0.410,1.484,2.603
H7,0.0057,-0.0036,0.0068,-2.026,2.262,-0.286
H8,0.0016,-0.0018,-0.0024,-3.623,-2.824,1.275
H9,0.0002,-0.0015,0.0314,-1.251,-2.638,-2.904
H10,-0.0102,0.0023,-0.0075,0.941,-3.759,1.306

Bond to hydrogen, length, relaxed length, force on H away from its neighbour:
C4–H6 2.033 2.058 0.0074
C4–H7 2.086 2.056 -0.0090
Si5–H8 2.790 2.784 -0.0021
Si5–H9 2.990 2.782 -0.0310
Si5–H10 2.847 2.782 -0.0120

# CCCCC1CCC1

Energy above the relaxed shape: 0.0493 hartree

atom,Fx (hartree/bohr),Fy (hartree/bohr),Fz (hartree/bohr),x (bohr),y (bohr),z (bohr)
C1,0.0266,-0.0069,0.0010,-4.460,0.118,5.376
C2,0.0284,-0.0100,-0.0456,-4.139,-0.026,2.619
C3,-0.0231,-0.0194,-0.0200,-1.323,0.369,1.853
C4,0.0558,0.0777,0.0591,-1.056,0.323,-1.114
C5,-0.0518,-0.0693,-0.0020,1.771,0.858,-1.751
C6,-0.0216,-0.0721,0.0538,3.702,-1.211,-1.147
C7,0.0576,0.0316,-0.0367,4.951,-0.761,-3.565
C8,-0.0053,0.0281,-0.0728,2.521,0.465,-4.432
H9,-0.0658,-0.0055,0.0212,-6.305,-0.238,5.694
H10,0.0126,-0.0090,0.0001,-3.480,-1.303,6.439
H11,0.0046,0.0206,0.0061,-3.954,1.894,6.141
H12,-0.0003,0.0253,0.0118,-4.672,-1.956,1.818
H13,0.0048,-0.0148,0.0093,-5.256,1.466,1.614
H14,0.0062,0.0143,0.0054,-0.702,2.153,2.567
H15,-0.0062,0.0102,-0.0123,-0.168,-1.127,2.802
H16,-0.0228,-0.0653,-0.0316,-1.505,-1.417,-1.691
H17,-0.0059,-0.0087,0.0020,-2.141,1.865,-1.971
H18,0.0177,0.0525,0.0181,2.321,2.522,-0.967
H19,0.0051,0.0434,-0.0019,2.869,-3.299,-1.156
H20,0.0043,0.0074,-0.0050,4.700,-1.208,0.666
H21,-0.0095,-0.0116,0.0039,5.874,-2.178,-4.733
H22,-0.0149,-0.0041,0.0052,6.510,0.669,-3.444
H23,0.0048,0.0152,0.0123,1.347,-0.988,-5.443
H24,-0.0013,-0.0296,0.0185,2.636,2.233,-5.719

Bond to hydrogen, length, relaxed length, force on H away from its neighbour:
C1–H9 1.906 2.060 0.0683
C1–H10 2.027 2.059 0.0125
C1–H11 1.999 2.060 0.0218
C2–H12 2.157 2.064 -0.0270
C2–H13 2.117 2.066 -0.0174
C3–H14 2.019 2.067 0.0164
C3–H15 2.115 2.067 -0.0161
C4–H16 1.887 2.069 0.0753
C4–H17 2.071 2.069 -0.0042
C5–H18 1.920 2.066 0.0580
C6–H19 2.248 2.063 -0.0422
C6–H20 2.070 2.056 -0.0023
C7–H21 2.055 2.055 0.0015
C7–H22 2.119 2.058 -0.0134
C8–H23 2.124 2.062 -0.0189
C8–H24 2.190 2.055 -0.0348

# O=C(/C=C/[SiH3])Cc1ccc(C(F)(F)F)cc1

Energy above the relaxed shape: 0.2249 hartree

atom,Fx (hartree/bohr),Fy (hartree/bohr),Fz (hartree/bohr),x (bohr),y (bohr),z (bohr)
O1,0.0222,-0.0082,0.0454,-5.617,-0.492,-3.499
C2,-0.0395,0.0286,-0.0446,-4.539,-0.849,-1.413
C3,0.0232,-0.0658,-0.0349,-5.140,1.070,0.771
C4,-0.0827,0.1051,0.0015,-3.967,0.684,2.978
Si5,0.0502,-0.0209,0.0477,-4.998,3.162,5.430
C6,0.0128,0.0506,0.1146,-2.643,-3.007,-1.228
C7,-0.0658,-0.1495,0.1842,0.014,-1.838,-1.440
C8,-0.0088,-0.0537,0.1003,1.881,-2.413,0.391
C9,-0.0069,0.0519,-0.1326,4.236,-1.487,0.675
C10,-0.2271,-0.0758,0.0237,5.047,0.010,-1.766
C11,0.2991,0.0921,-0.0323,7.255,0.888,-2.068
F12,-0.0386,-0.0069,-0.0529,8.633,1.433,0.261
F13,-0.0561,0.0357,0.0273,9.244,-0.928,-3.292
F14,-0.0211,-0.0539,0.0457,7.673,3.078,-3.715
C15,-0.0051,-0.0673,0.1225,3.209,0.428,-3.738
C16,0.0838,0.1815,-0.2621,0.682,-0.664,-3.251
H17,0.0028,0.0083,0.0023,-6.686,2.303,0.290
H18,0.0563,-0.0576,0.0133,-2.741,-0.714,3.156
H19,0.0006,0.0184,-0.0233,-5.790,1.575,7.832
H20,-0.0334,-0.0133,-0.0155,-2.424,4.526,6.453
H21,0.0011,-0.0079,-0.0059,-6.856,5.122,4.712
H22,-0.0125,-0.0448,-0.0559,-3.027,-4.447,-2.392
H23,0.0078,0.0209,-0.0386,-2.861,-3.940,0.804
H24,0.0007,0.0319,-0.0412,1.386,-3.804,2.107
H25,0.0237,-0.0142,0.0385,5.711,-1.764,1.890
H26,0.0115,0.0316,-0.0508,3.629,1.493,-5.256
H27,0.0018,-0.0166,0.0239,-0.540,-0.032,-4.885

Bond to hydrogen, length, relaxed length, force on H away from its neighbour:
C3–H17 2.035 2.049 0.0024
C4–H18 1.868 2.051 0.0813
Si5–H19 2.986 2.789 -0.0287
Si5–H20 3.087 2.788 -0.0389
Si5–H21 2.795 2.783 -0.0048
C6–H22 1.891 2.057 0.0711
C6–H23 2.247 2.057 -0.0444
C8–H24 2.264 2.046 -0.0510
C9–H25 1.931 2.041 0.0444
C15–H26 1.901 2.042 0.0608
C16–H27 2.136 2.046 -0.0242